**Acidities (calculated, isolated molecules, 298.15 K, ±0.5 kcal/mol)**

O=P(O)(O)Cc1ccncc1:

| ion formed | atom | deprotonation enthalpy (kcal/mol) |
| --- | --- | --- |
| O=P([O-])(O)Cc1ccncc1 | O | 323.8 |

O=[N+]([O-])CP(=O)(O)O:

| ion formed | atom | deprotonation enthalpy (kcal/mol) |
| --- | --- | --- |
| O=[N+]([O-])CP(=O)([O-])O | O | 316.6 |

C#CCCOP(C)(=O)OC:

| ion formed | atom | deprotonation enthalpy (kcal/mol) |
| --- | --- | --- |
| [C-]#CCCOP(C)(=O)OC | C | 371.5 |

C#CCCP(=O)(OC)OC:

| ion formed | atom | deprotonation enthalpy (kcal/mol) |
| --- | --- | --- |
| [C-]#CCCP(=O)(OC)OC | C | 372.3 |

C#CCP(=O)(OC)OC:

| ion formed | atom | deprotonation enthalpy (kcal/mol) |
| --- | --- | --- |
| [C-]#CCP(=O)(OC)OC | C | 368.3 |